## Computed effects of one substituent (isolated molecules, 298.15 K, from a machine-learned potential, ±3 kJ/mol)

### Bond dissociation enthalpy

{"substituent": "methoxy", "molecule": "COCC(=O)Nc1cccc(C(F)(F)F)c1", "product": "COCC(=O)Nc1cc[c]c(C(F)(F)F)c1 + [H]", "bond_dissociation_enthalpy_kj_per_mol": 481}
{"substituent": "H", "molecule": "CC(=O)Nc1cccc(C(F)(F)F)c1", "product": "CC(=O)Nc1cc[c]c(C(F)(F)F)c1 + [H]", "bond_dissociation_enthalpy_kj_per_mol": 481}
{"substituent": "acetyl", "molecule": "CC(=O)CC(=O)Nc1cccc(C(F)(F)F)c1", "product": "CC(=O)CC(=O)Nc1cc[c]c(C(F)(F)F)c1 + [H]", "bond_dissociation_enthalpy_kj_per_mol": 480}
{"substituent": "chloro", "molecule": "O=C(CCl)Nc1cccc(C(F)(F)F)c1", "product": "O=C(CCl)Nc1cc[c]c(C(F)(F)F)c1 + [H]", "bond_dissociation_enthalpy_kj_per_mol": 481}
{"substituent": "cyano", "molecule": "N#CCC(=O)Nc1cccc(C(F)(F)F)c1", "product": "N#CCC(=O)Nc1cc[c]c(C(F)(F)F)c1 + [H]", "bond_dissociation_enthalpy_kj_per_mol": 481}
{"substituent": "aminomethyl", "molecule": "NCCC(=O)Nc1cccc(C(F)(F)F)c1", "product": "NCCC(=O)Nc1cc[c]c(C(F)(F)F)c1 + [H]", "bond_dissociation_enthalpy_kj_per_mol": 480}
{"substituent": "methylsulfonyl", "molecule": "CS(=O)(=O)CC(=O)Nc1cccc(C(F)(F)F)c1", "product": "CS(=O)(=O)CC(=O)Nc1cc[c]c(C(F)(F)F)c1 + [H]", "bond_dissociation_enthalpy_kj_per_mol": 481}
{"substituent": "dimethylamino", "molecule": "CN(C)CC(=O)Nc1cccc(C(F)(F)F)c1", "product": "CN(C)CC(=O)Nc1cc[c]c(C(F)(F)F)c1 + [H]", "bond_dissociation_enthalpy_kj_per_mol": 481}

{"substituent": "benzyl", "molecule": "CC(C)N1CCC(Cc2ccccc2)CC1", "product": "CC(C)N1C[CH]C(Cc2ccccc2)CC1 + [H]", "bond_dissociation_enthalpy_kj_per_mol": 422}
{"substituent": "aminomethyl", "molecule": "CC(C)N1CCC(CN)CC1", "product": "CC(C)N1C[CH]C(CN)CC1 + [H]", "bond_dissociation_enthalpy_kj_per_mol": 421}
{"substituent": "methylsulfonyl", "molecule": "CC(C)N1CCC(S(C)(=O)=O)CC1", "product": "CC(C)N1C[CH]C(S(C)(=O)=O)CC1 + [H]", "bond_dissociation_enthalpy_kj_per_mol": 420}
{"substituent": "hydroxymethyl", "molecule": "CC(C)N1CCC(CO)CC1", "product": "CC(C)N1C[CH]C(CO)CC1 + [H]", "bond_dissociation_enthalpy_kj_per_mol": 421}
{"substituent": "ethyl", "molecule": "CCC1CCN(C(C)C)CC1", "product": "CCC1[CH]CN(C(C)C)CC1 + [H]", "bond_dissociation_enthalpy_kj_per_mol": 422}
{"substituent": "hydroxy", "molecule": "CC(C)N1CCC(O)CC1", "product": "CC(C)N1C[CH]C(O)CC1 + [H]", "bond_dissociation_enthalpy_kj_per_mol": 426}
{"substituent": "methyl", "molecule": "CC1CCN(C(C)C)CC1", "product": "CC1[CH]CN(C(C)C)CC1 + [H]", "bond_dissociation_enthalpy_kj_per_mol": 421}
{"substituent": "ethynyl", "molecule": "C#CC1CCN(C(C)C)CC1", "product": "C#CC1[CH]CN(C(C)C)CC1 + [H]", "bond_dissociation_enthalpy_kj_per_mol": 426}

### Hydrogenation of the C=O bond with [H][H]

{"substituent": "chloro", "molecule": "NCC(=O)CCl", "product": "NCC(O)CCl", "reaction_enthalpy_kj_per_mol": -82}
{"substituent": "trifluoromethyl", "molecule": "NCC(=O)CC(F)(F)F", "product": "NCC(O)CC(F)(F)F", "reaction_enthalpy_kj_per_mol": -79}
{"substituent": "4-chlorophenyl", "molecule": "NCC(=O)Cc1ccc(Cl)cc1", "product": "NCC(O)Cc1ccc(Cl)cc1", "reaction_enthalpy_kj_per_mol": -70}
{"substituent": "dimethylamino", "molecule": "CN(C)CC(=O)CN", "product": "CN(C)CC(O)CN", "reaction_enthalpy_kj_per_mol": -73}
{"substituent": "tert-butyl", "molecule": "CC(C)(C)CC(=O)CN", "product": "CC(C)(C)CC(O)CN", "reaction_enthalpy_kj_per_mol": -63}
{"substituent": "cyclopropyl", "molecule": "NCC(=O)CC1CC1", "product": "NCC(O)CC1CC1", "reaction_enthalpy_kj_per_mol": -69}
{"substituent": "fluoro", "molecule": "NCC(=O)CF", "product": "NCC(O)CF", "reaction_enthalpy_kj_per_mol": -76}
{"substituent": "bromo", "molecule": "NCC(=O)CBr", "product": "NCC(O)CBr", "reaction_enthalpy_kj_per_mol": -80}